# Calculated deprotonation enthalpies of CC(=O)c1cc(O)no1 (gas phase, 298.15 K, ±0.5 kcal/mol)

ion formed: atom; deprotonation enthalpy (kcal/mol)
CC(=O)c1cc([O-])no1: O; 336.5
[CH2-]C(=O)c1cc(O)no1: C; 353.2